**Tautomeric equilibria (calculated, isolated molecules, 298.15 K, machine-learned potential, ±0.3 kcal/mol)**

tautomer A	tautomer B	ΔH (A to B) (kcal/mol)	ΔG (A to B) (kcal/mol)
NC(O)=C1CS1	NC(=O)C1CS1	-34.1	-33.2
N=C(O)C1CS1	NC(=O)C1CS1	-12.7	-12.9